Reaction energies, calculated (gas phase, 298.15 K, machine-learned potential, ±0.03 eV):

| reaction | reaction enthalpy (eV) |
| --- | --- |
| CCCOC(=S)CC#N + C ⇌ CCC#N + CCCOC=S | 0.208 |
| CCCOC(=S)CC#N + ClCl ⇌ CC(Cl)COC(=S)CC#N + Cl | -1.288 |
| CCCOC(=S)CC#N + O ⇌ CCCOC(=S)CC(N)=O | -0.866 |
| CCCOC(=S)CC#N + C ⇌ CC#N + CCCOC(C)=S | -0.088 |